# Geometry and vibrations, computed (gas phase, Å, at the energy minimum)

## C#Cc1ccc(CC)cn1, C9H9N

Harmonic vibrations (cm^-1): 32, 73, 141, 171, 224, 295, 344, 401, 426, 488, 528, 572, 640, 656, 665, 695, 778, 792, 835, 858, 953, 985, 988, 1044, 1075, 1093, 1148, 1230, 1253, 1260, 1295, 1316, 1362, 1414, 1420, 1495, 1505, 1510, 1517, 1603, 1643, 2171, 3039, 3046, 3086, 3120, 3122, 3153, 3176, 3210, 3463
Zero-point energy: 403 kJ/mol
Entropy at 298.15 K (vibrations below 60 cm^-1 counted as 60): 397.3 J/(mol K)
Rotational constants (GHz): 4.498, 0.705, 0.647

19
C9H9N
H -0.57 0.27 -2.99
H 1.16 0.54 -2.81
H -1.95 -0.83 -0.50
C -1.26 0.19 1.26
C 0.44 -1.24 -1.81
C 1.25 -0.09 0.28
H 1.41 -1.74 -1.80
H -0.56 2.35 5.20
C -0.27 1.33 3.20
C -0.13 0.67 1.93
H 0.58 -0.70 -3.91
C 0.40 -0.22 -2.95
C -1.09 -0.45 0.04
H 2.26 -0.19 -0.09
C 0.19 -0.60 -0.48
H -2.24 0.33 1.70
C -0.43 1.87 4.26
N 1.11 0.53 1.45
H -0.31 -2.02 -1.99

## CSC[C@@H](CN)c1ccc(C)cc1, C11H17NS

Harmonic vibrations (cm^-1): 24, 26, 32, 62, 74, 114, 157, 182, 186, 199, 242, 283, 307, 327, 358, 414, 428, 493, 526, 555, 650, 713, 731, 738, 785, 811, 833, 841, 852, 864, 962, 964, 976, 979, 984, 1008, 1040, 1064, 1065, 1070, 1122, 1131, 1176, 1199, 1205, 1232, 1244, 1261, 1310, 1327, 1335, 1348, 1359, 1382, 1418, 1426, 1446, 1462, 1476, 1494, 1497, 1502, 1520, 1553, 1621, 1657, 1664, 2965, 3038, 3039, 3043, 3056, 3091, 3096, 3105, 3127, 3128, 3145, 3164, 3166, 3180, 3184, 3499, 3587
Zero-point energy: 681 kJ/mol
Entropy at 298.15 K (vibrations below 60 cm^-1 counted as 60): 513.3 J/(mol K)
Rotational constants (GHz): 1.356, 0.329, 0.310

30
C11H17NS
H -2.02 -0.65 -4.93
C -0.07 0.57 2.59
H 3.02 1.60 -1.70
H 0.64 -0.25 5.04
H -0.26 1.32 3.35
S -1.82 1.04 -3.30
H 0.21 -0.55 -1.80
H 0.80 -2.67 2.24
C -1.46 0.78 -1.55
H -2.17 0.05 -1.16
H -0.66 -1.01 -3.86
H 0.86 1.67 -2.65
H 0.77 2.33 -1.02
C 0.35 -1.11 4.42
C 0.98 1.42 -1.60
H 0.63 -2.06 -0.14
C 0.27 -0.73 2.97
C -0.03 0.35 -1.22
H 2.51 0.74 -0.42
C 0.52 -1.66 1.97
N 2.34 0.91 -1.40
H -0.44 1.93 0.98
C 0.07 -0.02 0.24
H 1.07 -1.90 4.58
C -1.69 -0.65 -3.89
C 0.42 -1.32 0.63
H -0.62 -1.46 4.78
C -0.17 0.92 1.24
H -1.69 1.73 -1.07
H -2.33 -1.31 -3.31